**Reaction enthalpies from bond strengths, calculated (isolated molecules, 298.15 K, bond dissociation enthalpies in kcal/mol, from a machine-learned potential, ±0.6 kcal/mol)**

N#Cc1ccc(CCC(Br)C(F)(F)F)cc1 + hydrogen chloride (Cl) → N#Cc1ccc(CC(Cl)C(Br)C(F)(F)F)cc1 + hydrogen ([H][H]): ΔH 18.4 kcal/mol
  broken: C-H in N#Cc1ccc(CCC(Br)C(F)(F)F)cc1 97.7, Cl-H in hydrogen chloride (Cl) 103.0
  formed: C-Cl in N#Cc1ccc(CC(Cl)C(Br)C(F)(F)F)cc1 78.2, H-H in hydrogen ([H][H]) 104.1

C=CC1CC(Br)OC1=O + hydrogen bromide (Br) → O=C1OC(Br)CC1Br + ethylene (C=C): ΔH 11.2 kcal/mol
  broken: C-C in C=CC1CC(Br)OC1=O 95.7, Br-H in hydrogen bromide (Br) 87.2
  formed: C-Br in O=C1OC(Br)CC1Br 61.2, C-H in ethylene (C=C) 110.5